Distorted molecules, computed positions (Å) and forces (meV/Å, ±9). Atoms in the order of the SMILES, hydrogens last

## CN(Cc1cccs1)C(=O)Cc1cccs1

Energy above the relaxed shape: 4846 meV

C1: at (-1.012, -1.860, -0.013); force (-892, -660, -1901)
N2: at (-0.935, -1.059, -1.285); force (-4425, 3204, 6401)
C3: at (0.129, -1.179, -2.161); force (-669, -2737, -2195)
C4: at (1.404, -0.622, -1.702); force (1855, 151, -67)
C5: at (1.910, 0.621, -2.032); force (5125, -4995, 4448)
C6: at (3.340, 0.764, -1.434); force (-4396, 3390, -2844)
C7: at (3.578, -0.286, -0.712); force (-308, -972, -185)
S8: at (2.563, -1.594, -0.706); force (-2384, 228, -1001)
C9: at (-1.434, 0.292, -0.980); force (4829, -73, -13816)
O10: at (-1.173, 1.138, -2.060); force (-1085, -3067, 5511)
C11: at (-2.269, 0.714, -0.016); force (-5729, 2473, 7287)
C12: at (-1.431, 0.813, 1.260); force (747, 2768, 251)
C13: at (-1.759, 0.674, 2.575); force (-3485, -3647, -941)
C14: at (-0.793, 0.865, 3.523); force (2317, 605, 1522)
C15: at (0.367, 1.379, 2.965); force (-2009, 597, -1740)
S16: at (0.072, 1.703, 1.251); force (604, -1037, 478)
H17: at (-1.971, -1.603, 0.535); force (1402, -596, -773)
H18: at (-1.016, -2.907, -0.390); force (-27, 451, 857)
H19: at (-0.141, -1.637, 0.564); force (457, -174, 787)
H20: at (-0.323, -0.721, -3.042); force (1072, 339, -392)
H21: at (0.094, -2.327, -2.416); force (827, 1931, 457)
H22: at (1.327, 1.177, -2.563); force (-2852, 3904, -3168)
H23: at (3.928, 1.700, -1.482); force (-359, -944, 4)
H24: at (4.429, -0.365, -0.234); force (4146, -617, 2563)
H25: at (-2.959, 1.675, -0.099); force (2357, -1326, -870)
H26: at (-3.154, 0.114, 0.365); force (1186, -583, -970)
H27: at (-2.663, 0.030, 2.779); force (754, 1050, 107)
H28: at (-0.902, 0.592, 4.581); force (50, 272, -628)
H29: at (1.226, 1.855, 3.338); force (891, 67, 817)

## C=C/C=C(/C)C(=O)CC(=O)O

Energy above the relaxed shape: 543 meV

C1: at (1.110, 2.739, -2.394); force (427, -2363, 1557)
C2: at (0.498, 1.891, -1.506); force (2576, -34, -703)
C3: at (1.302, 0.763, -0.899); force (-4453, 1442, 894)
C4: at (0.797, -0.106, 0.047); force (2934, -148, -2011)
C5: at (1.730, -1.230, 0.440); force (194, 554, -1104)
C6: at (-0.533, -0.111, 0.561); force (-1712, 2919, 508)
O7: at (-1.210, 0.946, 0.610); force (715, -1319, -191)
C8: at (-1.068, -1.350, 1.136); force (-536, -1513, 728)
C9: at (-2.556, -1.487, 1.477); force (-1463, -62, -753)
O10: at (-3.065, -2.582, 1.619); force (742, 1414, 150)
O11: at (-3.281, -0.329, 1.509); force (-271, -2678, 667)
H12: at (2.156, 2.573, -2.655); force (-281, 145, -6)
H13: at (0.602, 3.531, -2.838); force (-733, 1172, -622)
H14: at (-0.504, 2.071, -1.217); force (-676, -120, 283)
H15: at (2.264, 0.672, -1.273); force (1726, -380, -463)
H16: at (1.395, -2.185, 0.083); force (-171, -504, -328)
H17: at (2.748, -1.053, 0.054); force (-519, -46, 209)
H18: at (1.761, -1.301, 1.482); force (317, -188, 1743)
H19: at (-0.570, -1.573, 2.085); force (241, 163, -27)
H20: at (-0.819, -2.204, 0.512); force (-43, -69, -72)
H21: at (-2.673, 0.338, 1.234); force (987, 1619, -460)

## COC[C@H](CC=O)OC(F)(F)F

Energy above the relaxed shape: 345 meV

C1: at (0.797, -2.789, 0.478); force (1206, -671, -1992)
O2: at (0.790, -1.473, -0.007); force (93, 50, 765)
C3: at (-0.353, -0.818, 0.466); force (111, 1539, -2100)
C4: at (-0.251, 0.659, -0.017); force (-1498, -287, 818)
C5: at (0.167, 0.861, -1.442); force (55, -905, -983)
C6: at (-0.823, 0.321, -2.482); force (-2068, -1090, 3524)
O7: at (-1.921, -0.167, -2.154); force (2086, 1056, -909)
O8: at (0.700, 1.378, 0.797); force (337, -78, 283)
C9: at (0.205, 2.252, 1.703); force (-49, -2106, -675)
F10: at (1.203, 2.758, 2.374); force (189, 347, 276)
F11: at (-0.475, 3.192, 1.098); force (-605, 1109, -19)
F12: at (-0.633, 1.628, 2.563); force (166, 435, -38)
H13: at (1.725, -3.244, 0.083); force (-443, 140, 341)
H14: at (-0.030, -3.338, 0.033); force (-317, -204, 227)
H15: at (0.804, -2.858, 1.534); force (-160, 76, 1131)
H16: at (-0.465, -0.793, 1.523); force (210, -220, 1072)
H17: at (-1.236, -1.280, 0.015); force (-130, 148, 77)
H18: at (-1.264, 1.082, 0.119); force (459, -20, 41)
H19: at (1.128, 0.341, -1.599); force (-244, 335, -108)
H20: at (0.299, 1.917, -1.653); force (178, 218, 46)
H21: at (-0.508, 0.331, -3.481); force (426, 128, -1777)

## O=P(O)(O)OCCl

Energy above the relaxed shape: 428 meV

O1: at (1.405, -1.040, 0.330); force (-68, -157, 378)
P2: at (0.051, -0.679, 0.714); force (167, 1411, 516)
O3: at (-0.364, -0.597, 2.245); force (-801, -374, -1741)
O4: at (-1.122, -1.527, 0.169); force (41, -639, 5981)
O5: at (-0.300, 0.836, 0.200); force (446, -400, 262)
C6: at (0.327, 1.258, -0.960); force (-850, 540, -983)
Cl7: at (-0.500, 0.408, -2.422); force (403, 472, 583)
H8: at (0.353, -0.481, 2.837); force (1106, 160, 705)
H9: at (-1.182, -1.486, -0.703); force (-557, 176, -6151)
H10: at (1.367, 0.925, -1.052); force (-369, 359, 209)
H11: at (0.112, 2.360, -1.112); force (480, -1548, 241)